# Conformers (calculated, isolated molecules, atoms numbered as in the SMILES, hydrogens last, ±0.1 kcal/mol)

## C#C[C@@H]1CC[C@@H](C(F)(F)F)[C@H](C(N)=O)C1

conformer  shape                                                                                                                          ΔE (kcal/mol)
1          C5-C6-C7-F8 -56°; C6-C11-C12-N13 127°; C11-C12-N13-H24 -174°; C2 on C3 equatorial; C7 on C6 equatorial; C12 on C11 equatorial  0.00
2          C5-C6-C7-F8 63°; C6-C11-C12-N13 -55°; C11-C12-N13-H24 173°; C2 on C3 equatorial; C7 on C6 equatorial; C12 on C11 equatorial    2.96
3          C5-C6-C7-F8 -63°; C6-C11-C12-N13 138°; C11-C12-N13-H24 -20°                                                                    4.33

## C#C[C@@H]1CC[C@H](C(F)(F)F)[C@@H](C(N)=O)C1

conformer  shape                                                                                                                    ΔE (kcal/mol)
1          C5-C6-C7-F8 -63°; C6-C11-C12-N13 -128°; C11-C12-N13-H24 18°; C2 on C3 axial; C7 on C6 equatorial; C12 on C11 equatorial  0.00
2          C5-C6-C7-F8 177°; C6-C11-C12-N13 51°; C11-C12-N13-H24 -27°; C2 on C3 axial; C7 on C6 equatorial; C12 on C11 equatorial   3.68
3          C5-C6-C7-F8 -57°; C6-C11-C12-N13 -141°; C11-C12-N13-H24 16°                                                              4.52
4          C5-C6-C7-F8 -177°; C6-C11-C12-N13 -142°; C11-C12-N13-H24 177°                                                            4.56
5          C5-C6-C7-F8 54°; C6-C11-C12-N13 -66°; C11-C12-N13-H24 -8°                                                                5.17

## C#C[C@@H]1CC[C@H](C(F)(F)F)[C@H](C(N)=O)C1

conformer  shape                                                                                                                    ΔE (kcal/mol)
1          C5-C6-C7-F8 174°; C6-C11-C12-N13 -121°; C11-C12-N13-H24 12°; C2 on C3 equatorial; C7 on C6 axial; C12 on C11 equatorial  0.00
2          C5-C6-C7-F8 170°; C6-C11-C12-N13 72°; C11-C12-N13-H24 -170°; C2 on C3 equatorial; C7 on C6 axial; C12 on C11 equatorial  1.41
3          C5-C6-C7-F8 -167°; C6-C11-C12-N13 162°; C11-C12-N13-H24 -175°; C2 on C3 axial; C7 on C6 equatorial; C12 on C11 axial     2.80
4          C5-C6-C7-F8 -57°; C6-C11-C12-N13 106°; C11-C12-N13-H24 -16°                                                              3.18

## FC(F)CNc1ncsn1

conformer  shape                                                 ΔE (kcal/mol)
1          F1-C2-C4-N5 62°; C2-C4-N5-C6 73°; C4-N5-C6-N7 -170°   0.00
2          F1-C2-C4-N5 178°; C2-C4-N5-C6 159°; C4-N5-C6-N7 165°  0.79
3          F1-C2-C4-N5 61°; C2-C4-N5-C6 72°; C4-N5-C6-N7 16°     1.11
4          F1-C2-C4-N5 60°; C2-C4-N5-C6 92°; C4-N5-C6-N7 -164°   1.54

## BrCC=C=C[C@@H]1CO1

conformer  shape                                  ΔE (kcal/mol)
1          Br1-C2-C3-C4 -114°; C4-C5-C6-C7 -153°  0.00
2          Br1-C2-C3-C4 -115°; C4-C5-C6-C7 -154°  0.08
3          Br1-C2-C3-C4 112°; C4-C5-C6-C7 -22°    1.35

## CN(C)[C@@H]1C[C@@H](F)[C@@H]2CCCCCC[C@@H]21

conformer  shape              ΔE (kcal/mol)
1          C1-N2-C4-C5 178°   0.00
2          C1-N2-C4-C5 180°   1.97
3          C1-N2-C4-C5 -177°  4.15
4          C1-N2-C4-C5 172°   5.70